Computed enthalpies of isomers (isolated molecules, 298.15 K)

C11H16BrFN2OSi (±0.3 kcal/mol)

isomer: enthalpy above the lowest of these (kcal/mol)
- C[Si](C)(CF)c1ccc(N/C=N\O)cc1CBr: 0.0
- C[Si](C)(CF)c1ccc(N/C=N/O)cc1CBr: 4.1

C11H8N2 (±0.6 kcal/mol)

- c1ccc2cc3n[nH]cc3cc2c1: 20.1
- c1ccc2c(c1)[nH]c1cnccc12: 0.0
- C#CN1C[C@H]1c1ccc(C#N)cc1: 87.7
- C=Cc1cccc2cc(C#N)[nH]c12: 22.3